Isomers of C11H17NO, computed (gas phase, 298.15 K, from a machine-learned potential, ±0.6 kcal/mol)

isomer	relative enthalpy (kcal/mol)
CC(C)(C)CNc1cccc(O)c1	0.0
CC(C)(C)c1cccc(NCO)c1	1.5
CC(C)(C)COc1cccc(N)c1	1.8
CC(C)(C)c1cccc(OCN)c1	4.8
CC(C)c1cccc(NCCO)c1	5.8
CC(C)CNc1cccc(CO)c1	6.7
CC(C)COc1cccc(CN)c1	9.8
CC(C)c1cccc(OCCN)c1	9.8
COCNc1cccc(C(C)C)c1	12.4
COc1cccc(NCC(C)C)c1	12.7
CCCOc1cccc(N(C)C)c1	19.9
COc1cccc(CCN(C)C)c1	24.7